# Geometry and vibrations (calculated, isolated molecules, Å, at the energy minimum)

## NS(=O)(=O)[C@@H]1O[C@@H]1OC(=O)Oc1cccc2scnc12, C10H8N2O6S2

Harmonic vibrations (cm^-1): 26, 34, 58, 69, 92, 112, 143, 183, 200, 201, 214, 249, 289, 296, 334, 356, 408, 419, 452, 472, 488, 516, 524, 553, 559, 568, 592, 632, 668, 704, 723, 741, 759, 766, 787, 814, 818, 861, 862, 892, 905, 916, 954, 971, 983, 1036, 1069, 1086, 1130, 1144, 1168, 1179, 1197, 1213, 1230, 1274, 1280, 1292, 1329, 1364, 1374, 1424, 1453, 1465, 1500, 1513, 1597, 1618, 1654, 1836, 3147, 3178, 3199, 3213, 3220, 3223, 3379, 3627
Zero-point energy: 495.1 kJ/mol
Entropy at 298.15 K (vibrations below 60 cm^-1 counted as 60): 551.6 J/(mol K)
Rotational constants (GHz): 0.564, 0.211, 0.165

28
NS(=O)(=O)[C@@H]1O[C@@H]1OC(=O)Oc1cccc2scnc12 C10H8N2O6S2
C 1.578 3.679 1.310
C 2.430 2.755 1.888
O -3.063 -1.946 -1.992
C -2.430 -2.429 -0.797
C 1.304 1.016 0.608
C -1.392 0.657 -0.341
C 0.573 3.295 0.405
H -0.099 4.025 -0.022
O -1.046 -4.306 -1.805
H -3.650 -0.609 -0.459
N 1.253 -0.331 0.320
O -0.297 -3.282 0.339
H 0.468 -1.372 -1.218
N 0.142 -2.155 -1.784
H -3.045 -3.059 -0.162
O -1.703 0.532 0.804
S -0.814 -3.167 -0.985
H 2.273 -2.033 0.972
H 1.675 4.723 1.569
O -0.512 1.544 -0.847
C 2.144 -0.961 1.019
C -2.801 -1.028 -0.983
S 3.133 0.006 2.060
C 2.277 1.413 1.529
O -1.865 -0.060 -1.370
C 0.440 1.971 0.069
H -0.158 -1.943 -2.723
H 3.184 3.065 2.596

## NS(=O)(=O)[C@@H]1O[C@H]1OC(=O)Oc1cccc2scnc12, C10H8N2O6S2

Harmonic vibrations (cm^-1): 16, 26, 40, 64, 82, 98, 102, 164, 185, 201, 219, 250, 285, 299, 309, 344, 375, 408, 423, 461, 488, 492, 518, 558, 559, 576, 581, 594, 641, 678, 705, 739, 759, 788, 804, 815, 831, 854, 880, 884, 909, 917, 951, 979, 984, 1017, 1067, 1076, 1101, 1134, 1176, 1178, 1215, 1216, 1227, 1266, 1288, 1297, 1322, 1343, 1357, 1435, 1448, 1470, 1500, 1512, 1602, 1614, 1653, 1808, 3158, 3195, 3199, 3212, 3220, 3221, 3514, 3639
Zero-point energy: 493.5 kJ/mol
Entropy at 298.15 K (vibrations below 60 cm^-1 counted as 60): 562.7 J/(mol K)
Rotational constants (GHz): 0.585, 0.156, 0.136

28
NS(=O)(=O)[C@@H]1O[C@H]1OC(=O)Oc1cccc2scnc12 C10H8N2O6S2
H -1.831 -2.062 -2.855
O 1.713 4.588 -0.405
C -1.837 -2.233 -1.789
O 3.287 2.121 -1.167
O -0.303 0.847 -0.670
C -1.833 -2.671 0.943
O 1.657 0.533 -1.748
H -3.711 -3.706 0.652
C -0.061 -1.916 2.416
H -3.695 -3.310 -1.787
S -1.540 -2.793 2.642
C -0.800 -1.753 -1.028
C -2.885 -2.939 -1.176
C 1.943 1.865 -1.408
H 1.408 2.599 -1.995
O 2.835 3.986 1.741
O 0.272 -1.119 -1.643
N 0.226 -1.546 1.209
H 2.503 1.318 0.651
N 0.506 3.327 1.347
C 0.462 0.155 -1.282
H 0.598 2.831 2.222
C -0.773 -1.967 0.354
H -0.148 2.894 0.706
C -2.900 -3.164 0.188
S 1.942 3.690 0.674
H 0.574 -1.708 3.264
C 2.392 2.134 -0.054

## C#Cc1cccc(OCS)c1, C9H8OS

Harmonic vibrations (cm^-1): 45, 69, 126, 146, 203, 221, 290, 331, 367, 463, 468, 494, 523, 582, 613, 628, 660, 697, 704, 721, 802, 817, 870, 910, 931, 991, 1012, 1065, 1077, 1104, 1178, 1183, 1270, 1292, 1317, 1346, 1366, 1463, 1495, 1524, 1633, 1646, 2166, 2713, 3069, 3161, 3193, 3210, 3217, 3225, 3463
Zero-point energy: 371.2 kJ/mol
Entropy at 298.15 K (vibrations below 60 cm^-1 counted as 60): 423.8 J/(mol K)
Rotational constants (GHz): 1.386, 0.650, 0.470

19
C#Cc1cccc(OCS)c1 C9H8OS
C 1.280 -2.149 1.151
H -3.937 1.320 0.105
C 2.022 1.386 0.270
H -2.029 -0.572 -1.729
H -0.830 -1.193 -0.096
C -0.178 0.826 -0.527
C 1.393 -3.269 1.586
C 0.853 1.753 -0.377
C 2.178 0.100 0.776
H 1.495 -4.253 1.971
O -1.275 1.282 -1.201
C -2.359 0.407 -1.382
H 3.087 -0.191 1.282
H -2.977 0.865 -2.146
C 1.144 -0.822 0.632
C -0.043 -0.460 -0.020
H 0.717 2.747 -0.777
S -3.358 0.115 0.101
H 2.818 2.108 0.381

## CN(C)[C@@H]1CC[C@@H](O)[C@@H]2CCCN[C@H]21, C11H22N2O

Harmonic vibrations (cm^-1): 73, 85, 108, 149, 176, 219, 238, 245, 264, 269, 279, 297, 320, 353, 364, 391, 441, 447, 499, 502, 504, 525, 567, 616, 778, 844, 850, 863, 880, 894, 916, 956, 991, 1016, 1023, 1046, 1068, 1078, 1089, 1095, 1113, 1118, 1135, 1148, 1153, 1161, 1177, 1185, 1197, 1216, 1238, 1258, 1262, 1291, 1319, 1325, 1326, 1338, 1356, 1367, 1370, 1375, 1382, 1390, 1394, 1404, 1408, 1425, 1437, 1468, 1481, 1486, 1490, 1492, 1497, 1499, 1502, 1504, 1521, 1534, 2952, 2972, 2985, 2990, 2999, 3001, 3009, 3016, 3022, 3031, 3037, 3065, 3071, 3072, 3084, 3086, 3096, 3100, 3103, 3113, 3478, 3817
Zero-point energy: 868.2 kJ/mol
Entropy at 298.15 K (vibrations below 60 cm^-1 counted as 60): 477.3 J/(mol K)
Rotational constants (GHz): 0.877, 0.607, 0.400

36
CN(C)[C@@H]1CC[C@@H](O)[C@@H]2CCCN[C@H]21 C11H22N2O
H 2.294 -1.799 -0.046
H 1.421 -1.182 -2.907
C 0.282 0.112 -0.054
H 2.353 1.069 -2.513
H 0.928 2.602 0.949
H -0.215 3.530 1.937
H -1.946 -2.264 2.152
H -0.513 -1.515 -1.196
H -1.684 3.931 0.087
H -2.521 0.176 1.940
C 1.580 -1.874 -0.875
H 1.523 -2.928 -1.145
C -0.278 -2.201 0.807
H -2.269 2.578 -0.877
H 2.799 0.622 -0.873
H 1.012 0.236 0.758
H 0.452 -2.116 1.617
H 0.095 0.871 -1.925
C 2.075 -1.031 -2.042
H -0.568 3.083 -1.001
C -1.549 -0.199 1.624
O -0.329 -3.594 0.517
C -1.620 -1.683 1.289
H -1.794 0.498 -0.376
C 0.012 2.536 1.551
C -1.414 2.954 -0.316
H -2.358 -1.843 0.493
H 3.079 -1.338 -2.342
N -1.127 2.058 0.790
C 2.066 0.446 -1.666
C -1.072 0.639 0.439
H 0.199 1.886 2.405
C 0.219 -1.390 -0.383
N 0.774 0.914 -1.172
H -1.040 -3.733 -0.113
H -0.865 -0.052 2.465

## CN(C)[C@@H]1CC[C@@H](O)[C@H]2CCCN[C@@H]21, C11H22N2O

Harmonic vibrations (cm^-1): 60, 89, 120, 139, 183, 224, 254, 260, 268, 277, 305, 335, 349, 356, 388, 414, 449, 473, 494, 510, 542, 604, 673, 709, 784, 815, 848, 864, 889, 898, 908, 933, 977, 998, 1010, 1031, 1039, 1069, 1076, 1090, 1099, 1119, 1126, 1130, 1145, 1171, 1184, 1198, 1203, 1209, 1233, 1257, 1275, 1283, 1303, 1314, 1330, 1335, 1355, 1365, 1372, 1380, 1382, 1391, 1403, 1413, 1428, 1434, 1442, 1474, 1480, 1484, 1491, 1494, 1499, 1501, 1507, 1512, 1524, 1536, 2875, 2917, 2931, 2933, 2937, 2996, 3026, 3031, 3038, 3044, 3065, 3078, 3079, 3082, 3085, 3090, 3092, 3110, 3134, 3180, 3500, 3841
Zero-point energy: 870.6 kJ/mol
Entropy at 298.15 K (vibrations below 60 cm^-1 counted as 60): 470.3 J/(mol K)
Rotational constants (GHz): 0.911, 0.657, 0.446

36
CN(C)[C@@H]1CC[C@@H](O)[C@H]2CCCN[C@@H]21 C11H22N2O
H 0.370 -2.250 -2.113
H 1.791 0.575 1.787
H -0.975 2.036 3.309
H 0.277 2.265 -0.139
H 2.404 -0.740 -2.288
H -0.885 3.151 1.937
H 3.666 -0.818 -1.047
C -1.637 -1.162 -0.694
C -1.105 2.112 2.232
C 0.570 -2.320 -1.042
C -1.650 1.333 -0.412
C -0.217 1.310 0.128
H -2.401 -0.114 1.004
N -0.216 1.154 1.590
H 2.307 -2.430 0.240
C 1.110 1.322 2.173
H -2.086 -2.095 -0.335
H -1.600 1.450 -1.495
H 1.032 1.218 3.254
C -0.153 -1.177 -0.331
C 2.074 -2.262 -0.814
H -0.086 -1.324 0.750
H 2.576 -3.036 -1.396
C 0.492 0.177 -0.640
H -2.205 2.188 -0.033
O -1.733 -1.120 -2.122
C 2.591 -0.892 -1.213
N 1.931 0.116 -0.392
H 1.526 2.321 1.956
H 0.308 0.387 -1.706
H -2.663 -1.106 -2.351
H 2.330 1.027 -0.585
C -2.362 0.026 -0.078
H 0.160 -3.274 -0.703
H -2.148 1.904 2.009
H -3.394 0.047 -0.442

## OB(O)[C@@H]1N[C@@H]1c1cccs1, C6H8BNO2S

Harmonic vibrations (cm^-1): 28, 52, 70, 151, 182, 221, 336, 374, 412, 488, 528, 556, 570, 610, 665, 686, 708, 718, 763, 796, 847, 864, 871, 919, 924, 960, 1029, 1052, 1059, 1078, 1096, 1134, 1157, 1212, 1241, 1265, 1305, 1386, 1425, 1442, 1483, 1493, 1586, 3137, 3153, 3215, 3228, 3255, 3533, 3780, 3857
Zero-point energy: 376.2 kJ/mol
Entropy at 298.15 K (vibrations below 60 cm^-1 counted as 60): 422.5 J/(mol K)
Rotational constants (GHz): 1.560, 0.711, 0.655

19
OB(O)[C@@H]1N[C@@H]1c1cccs1 C6H8BNO2S
H 0.863 0.164 2.160
C 0.306 -0.616 1.666
H 1.156 -2.424 2.626
H 1.817 0.973 -0.429
H -1.234 2.196 -1.583
C -0.530 1.564 -1.055
C -1.072 0.973 0.212
N -0.078 2.038 0.282
H -0.463 -3.841 1.121
H 1.054 -0.059 -3.525
B 0.580 0.814 -1.869
C -0.638 -0.349 0.715
C 0.461 -2.009 1.912
C -0.369 -2.769 1.142
H -2.095 1.244 0.445
O 0.305 0.396 -3.132
O 1.799 0.594 -1.316
S -1.336 -1.801 0.111
H -0.526 2.914 0.517